Bond lengths and angles, calculated (gas phase, atoms numbered as in the SMILES, hydrogens last)

C#Cc1cnccc1CO:

| bond | length (Å) |
| --- | --- |
| C1#C2 | 1.207 |
| C2-C3 | 1.429 |
| C3:C4 | 1.397 |
| C4:N5 | 1.331 |
| N5:C6 | 1.336 |
| C6:C7 | 1.390 |
| C7:C8 | 1.387 |
| C8-C9 | 1.499 |
| C9-O10 | 1.415 |
| C8:C3 | 1.401 |

| angle | value (degrees) |
| --- | --- |
| C1-C2-C3 | 179.4 |
| C2-C3-C4 | 120.3 |
| C2-C3-C8 | 121.1 |
| C4-C3-C8 | 118.6 |
| C3-C4-N5 | 123.9 |
| C4-N5-C6 | 116.8 |
| N5-C6-C7 | 124.0 |
| C6-C7-C8 | 119.0 |
| C7-C8-C9 | 122.4 |
| C7-C8-C3 | 117.7 |
| C9-C8-C3 | 120.0 |
| C8-C9-O10 | 109.2 |

CS[C@@H]1CC(=O)N(S(C)(=O)=O)C1:

| bond | length (Å) |
| --- | --- |
| C1-S2 | 1.800 |
| S2-C3 | 1.810 |
| C3-C4 | 1.528 |
| C4-C5 | 1.515 |
| C5=O6 | 1.205 |
| C5-N7 | 1.390 |
| N7-S8 | 1.667 |
| S8-C9 | 1.755 |
| S8=O10 | 1.421 |
| S8=O11 | 1.428 |
| N7-C12 | 1.462 |
| C12-C3 | 1.534 |

| angle | value (degrees) |
| --- | --- |
| C1-S2-C3 | 100.0 |
| S2-C3-C4 | 107.6 |
| S2-C3-C12 | 112.8 |
| C4-C3-C12 | 103.3 |
| C3-C4-C5 | 104.2 |
| C4-C5-O6 | 127.9 |
| C4-C5-N7 | 106.5 |
| O6-C5-N7 | 125.6 |
| C5-N7-S8 | 123.9 |
| C5-N7-C12 | 113.3 |
| S8-N7-C12 | 122.3 |
| N7-S8-C9 | 102.4 |
| N7-S8-O10 | 109.3 |
| N7-S8-O11 | 104.3 |

CC(=O)NC=C=Cc1ccc(F)cc1:

| bond | length (Å) |
| --- | --- |
| C1-C2 | 1.507 |
| C2=O3 | 1.215 |
| C2-N4 | 1.371 |
| N4-C5 | 1.401 |
| C5=C6 | 1.310 |
| C6=C7 | 1.313 |
| C7-C8 | 1.471 |
| C8:C9 | 1.395 |
| C9:C10 | 1.391 |
| C10:C11 | 1.381 |
| C11-F12 | 1.343 |
| C11:C13 | 1.386 |
| C13:C14 | 1.386 |
| C14:C8 | 1.398 |

| angle | value (degrees) |
| --- | --- |
| C1-C2-O3 | 122.6 |
| C1-C2-N4 | 115.2 |
| O3-C2-N4 | 122.2 |
| C2-N4-C5 | 121.7 |
| N4-C5-C6 | 123.7 |
| C5-C6-C7 | 179.2 |
| C6-C7-C8 | 125.2 |
| C7-C8-C9 | 119.4 |
| C7-C8-C14 | 121.8 |
| C9-C8-C14 | 118.8 |
| C8-C9-C10 | 121.1 |
| C9-C10-C11 | 118.3 |
| C10-C11-F12 | 119.0 |
| C10-C11-C13 | 122.3 |